Geometry (computed, gas phase, Å, at the energy minimum):

**COc1ccc([C@H]2O[C@@H]2CC(C)=O)cc1, C12H14O3**

29
C12H14O3
H -3.351 2.313 -1.047
H 2.388 -1.386 -2.577
H 4.937 -2.940 -0.315
H 0.275 0.235 1.580
H 4.792 -1.990 -1.815
H 0.938 0.515 -2.076
C -0.422 0.713 -0.383
H 4.126 -1.342 -0.329
C 0.741 0.120 -1.084
C -1.636 1.210 1.652
C -1.446 1.312 -1.118
H 1.220 -2.718 -2.353
C 1.931 -2.062 -1.853
C -0.527 0.673 1.001
H -3.096 2.856 3.331
C -2.655 1.796 0.905
H -1.687 1.168 2.729
H 0.689 -1.805 -0.046
H -3.926 1.285 3.209
C 4.301 -2.266 -0.880
O 1.925 -0.107 -0.308
O 2.746 -4.076 -0.887
C 2.986 -2.927 -1.185
C -3.907 2.312 2.843
H -4.852 2.794 3.068
C -2.555 1.845 -0.486
C 1.214 -1.243 -0.813
H -1.374 1.362 -2.198
O -3.775 2.351 1.436

Rotational constants (GHz): 1.914, 0.212, 0.204

**COc1ccc([C@H]2O[C@H]2Cl)cc1, C9H9ClO2**

21
C9H9ClO2
C -0.365 -1.031 0.675
Cl 1.073 -3.443 -0.879
H -0.555 3.352 -1.809
H -1.018 -2.562 2.079
H 0.822 4.425 -1.478
C -0.551 -0.555 -0.615
C -0.691 -2.425 1.054
H 0.288 -0.523 2.660
C 0.492 3.392 -1.504
C 0.304 1.602 0.027
C -0.112 -3.603 0.398
C 0.149 -0.169 1.646
C 0.487 1.133 1.330
H -0.378 1.099 -1.957
H -0.962 -1.212 -1.368
H 0.013 -4.542 0.919
O -1.425 -3.228 0.104
C -0.222 0.757 -0.946
H 0.890 1.807 2.072
O 0.661 2.894 -0.190
H 1.099 2.833 -2.218

Rotational constants (GHz): 1.855, 0.415, 0.382

**COc1ccc([C@H]2O[C@@H]2Cl)cc1, C9H9ClO2**

21
C9H9ClO2
H 0.320 2.658 -0.093
O 2.538 1.525 0.270
C 1.278 -0.552 0.376
H -1.905 1.564 -0.207
O -3.612 -0.294 0.230
H 3.701 0.265 1.440
Cl -4.528 -1.964 -1.663
H 2.152 -1.158 0.553
C 1.375 0.827 0.222
H 3.879 0.056 -0.320
C -3.403 -0.758 -1.067
H -0.047 -2.232 0.438
C -2.433 -1.095 -0.027
H 4.533 1.504 0.476
C -1.013 0.971 -0.062
H -3.188 -0.012 -1.821
H -2.496 -2.098 0.377
C -1.124 -0.416 0.082
C 3.724 0.782 0.479
C 0.222 1.587 0.008
C 0.025 -1.160 0.309

Rotational constants (GHz): 3.098, 0.308, 0.294

**COc1ccc([C@H]2O[C@H]2O)cc1, C9H10O3**

22
C9H10O3
H -1.257 0.379 2.351
C -2.891 -2.587 0.356
H 0.447 -0.253 -2.235
H 2.529 0.619 1.091
H -1.299 -1.735 -1.372
C 3.026 1.781 -0.339
H -3.626 -3.076 0.984
C 0.618 0.906 -0.440
H -2.119 -3.304 0.072
C 1.706 1.760 -0.979
C -1.385 -0.776 0.560
H -3.377 -2.202 -0.542
C -0.909 -0.955 -0.737
C -0.864 0.247 1.354
C 0.086 -0.111 -1.224
O 2.133 2.865 -0.157
H 1.638 1.991 -2.037
O -2.351 -1.536 1.135
H 3.917 2.017 -0.903
O 3.340 1.005 0.742
C 0.126 1.079 0.857
H 0.511 1.887 1.463

Rotational constants (GHz): 2.779, 0.460, 0.440

**COc1ccc([C@H]2O[C@@H]2O)cc1, C9H10O3**

22
C9H10O3
C 0.890 -0.368 -0.888
H -2.568 0.300 0.698
C -1.608 0.120 0.241
H -0.083 -0.016 -2.774
O 3.929 0.138 2.386
H -4.361 0.940 -2.325
C -0.186 -0.062 -1.700
H 4.857 0.166 2.142
O 3.028 -1.389 0.798
H 1.652 -1.070 2.384
C 1.890 -0.718 1.387
C 3.181 -0.058 1.248
O -2.432 0.487 -2.019
C -3.717 0.721 -1.480
H -3.711 1.573 -0.798
H -0.650 -0.253 2.119
C -0.514 -0.194 1.046
H 3.341 0.664 0.454
H -4.091 -0.160 -0.956
C 0.739 -0.430 0.500
H 1.856 -0.582 -1.325
C -1.440 0.190 -1.139

Rotational constants (GHz): 3.418, 0.403, 0.378

**COc1ccc([C@H]2O[C@H]2OC(C)=O)cc1, C11H12O4**

27
C11H12O4
O -1.125 0.441 -2.631
C 0.168 -1.584 0.554
C -0.899 -0.978 -0.096
C -1.458 -1.614 -1.312
H 2.724 0.200 3.205
C 1.872 0.283 3.882
C -0.819 0.819 1.513
C 0.759 -1.000 1.672
C 0.217 0.600 -2.767
H -2.230 0.701 -0.094
H 1.624 -0.704 4.277
C 0.589 2.047 -2.696
H -1.482 -1.398 -3.541
O -2.697 -1.079 -1.837
H 0.560 -2.522 0.182
H 0.367 2.417 -1.696
H -0.006 2.619 -3.403
O 0.760 0.868 3.232
H 2.123 0.947 4.702
H 1.590 -1.494 2.150
O 0.971 -0.324 -2.912
C -1.538 -0.897 -2.583
C -1.391 0.231 0.399
C 0.264 0.209 2.152
H 1.646 2.158 -2.908
H -1.195 1.751 1.910
H -1.394 -2.695 -1.355

Rotational constants (GHz): 1.065, 0.368, 0.328